**Computed isomers (gas phase, 298.15 K)**

C6H9NSi (±0.4 kcal/mol)

{"isomer": "C[SiH2]c1ccncc1", "enthalpy_above_the_lowest_of_these_kcal_per_mol": 0.0}
{"isomer": "[SiH3]Cc1ccncc1", "enthalpy_above_the_lowest_of_these_kcal_per_mol": 6.2}
{"isomer": "C=Cc1ccc([SiH3])[nH]1", "enthalpy_above_the_lowest_of_these_kcal_per_mol": 18.6}

C8H17F (±0.4 kcal/mol)

{"isomer": "C[C@@H](F)CCC(C)(C)C", "enthalpy_above_the_lowest_of_these_kcal_per_mol": 0.0}
{"isomer": "C[C@@H](CCF)C(C)(C)C", "enthalpy_above_the_lowest_of_these_kcal_per_mol": 6.2}
{"isomer": "CC(C)(C)C(C)(C)CF", "enthalpy_above_the_lowest_of_these_kcal_per_mol": 6.2}
{"isomer": "CC(C)CCCCCF", "enthalpy_above_the_lowest_of_these_kcal_per_mol": 7.0}

C11H12FNO (±0.2 kcal/mol)

{"isomer": "C=CO[C@@H](F)/C=C/c1ccc(N)cc1", "enthalpy_above_the_lowest_of_these_kcal_per_mol": 0.0}
{"isomer": "C=CO[C@@H](F)/C=C\\c1ccc(N)cc1", "enthalpy_above_the_lowest_of_these_kcal_per_mol": 1.7}

C10H16S (±0.2 kcal/mol)

{"isomer": "C1C[C@@H]2C[C@@H]3CC[C@@H]3S[C@H]2C1", "enthalpy_above_the_lowest_of_these_kcal_per_mol": 0.0}
{"isomer": "C1C[C@@H]2C[C@@H]3CC[C@@H]3S[C@@H]2C1", "enthalpy_above_the_lowest_of_these_kcal_per_mol": 0.1}
{"isomer": "C1C[C@@H]2C[C@@H]3CC[C@H]3S[C@H]2C1", "enthalpy_above_the_lowest_of_these_kcal_per_mol": 3.9}
{"isomer": "C1C[C@@H]2C[C@@H]3CC[C@H]3S[C@@H]2C1", "enthalpy_above_the_lowest_of_these_kcal_per_mol": 5.3}

C8H13NO2 (±0.2 kcal/mol)

{"isomer": "NC(=O)[C@H]1CC[C@H](C=O)CC1", "enthalpy_above_the_lowest_of_these_kcal_per_mol": 0.0}
{"isomer": "NC(=O)[C@H]1CC[C@@H](C=O)CC1", "enthalpy_above_the_lowest_of_these_kcal_per_mol": 0.8}

C8H10O4 (±0.2 kcal/mol)

{"isomer": "C=CC(=O)/C=C/[C@@H](O)CC(=O)O", "enthalpy_above_the_lowest_of_these_kcal_per_mol": 0.0}
{"isomer": "C=CC(=O)/C=C\\[C@@H](O)CC(=O)O", "enthalpy_above_the_lowest_of_these_kcal_per_mol": 0.7}

C7H16N2O (±0.2 kcal/mol)

{"isomer": "CC[C@@H]1CCCN[C@@H]1NO", "enthalpy_above_the_lowest_of_these_kcal_per_mol": 0.0}
{"isomer": "CC[C@@H]1CCCN[C@H]1NO", "enthalpy_above_the_lowest_of_these_kcal_per_mol": 1.2}

C16H21N3OS (±0.3 kcal/mol)

{"isomer": "Cc1c(CNc2cnon2)cccc1[C@@H](C)[C@@H]1CCSC1", "enthalpy_above_the_lowest_of_these_kcal_per_mol": 0.0}
{"isomer": "Cc1c(CNc2cnon2)cccc1[C@@H](C)[C@H]1CCSC1", "enthalpy_above_the_lowest_of_these_kcal_per_mol": 0.3}